**Calculated isomers (gas phase, 298.15 K)**

C6H10ClNO2 (±1.9 kJ/mol)

isomer: enthalpy above the lowest of these (kJ/mol)
CC(C)/C=N/OC(=O)CCl: 58
COC[C@@](O)(C#N)CCCl: 0

C12H22N2 (±1 kJ/mol)

C1CC[C@@H]2N[C@H]3CCC[C@@H]3C[C@@H]2NC1: 12
C1CC[C@@H]2N[C@@H]3CCC[C@H]3C[C@@H]2NC1: 9
C1CC[C@@H]2N[C@@H]3CCC[C@@H]3C[C@@H]2NC1: 4
C1CC[C@@H]2N[C@@H]3CCC[C@H]3C[C@H]2NC1: 0

C14H13N (±3 kJ/mol)

c1ccc(-c2ccc(C3CC3)cn2)cc1: 24
c1ccc(-c2ccc(C3CC3)nc2)cc1: 24
C=Cc1ccc(Cc2ccccc2)cn1: 0
C=Cc1ccc(Cc2ccccc2)nc1: 0

C17H17NO4S2 (±1.4 kJ/mol)

CC(=O)N[C@@H]1OC[C@@H](SCc2ccc(C(=O)O)c3ccccc23)S1: 3
CC(=O)N[C@@H]1OC[C@H](SCc2ccc(C(=O)O)c3ccccc23)S1: 0

C4H7NO2Si (±1.5 kJ/mol)

C#CCC[SiH2][N+](=O)[O-]: 458
COc1cc([SiH3])on1: 284
OCc1cc([SiH3])no1: 265
OCc1cc([SiH3])on1: 265
O=C[C@@H]1NC(=O)[C@H]1[SiH3]: 164
CC#CN([SiH3])C(=O)O: 144
N#CCC[SiH2]C(=O)O: 65
O=C1C[C@@H]([SiH3])C(=O)N1: 0

C9H11F3O3 (±3 kJ/mol)

O=C(/C=C/C1CCC1)OCOC(F)(F)F: 173
O=C[C@@H]1CO[C@@H]2OCC[C@@H]2[C@H]1C(F)(F)F: 127
O=C(CCC(=O)C1CCC1)OC(F)(F)F: 104
COC(=O)[C@@H]1C=CCC[C@H]1OC(F)(F)F: 76
COC(=O)[C@@H]1CCC(=O)[C@@H](C(F)(F)F)C1: 27
O=C(O)C[C@@H]1C=CCC[C@@H]1OC(F)(F)F: 25
COC(=O)[C@@H]1C[C@@H](C(F)(F)F)CCC1=O: 19
CC(=O)O[C@@H]1C[C@H](C(F)(F)F)CCC1=O: 0

C10H14O3S (±3 kJ/mol)

Cc1ccc(CCOS(C)(=O)=O)cc1: 11
C[C@@H](Cc1ccccc1)OS(C)(=O)=O: 0
Cc1ccc([C@@H](C)OS(C)(=O)=O)cc1: 0

C4H8OS (±1.2 kJ/mol)

CCC(=S)OC: 60
CCCC(=O)S: 0